**Calculated reaction enthalpies from bond strengths (gas phase, 298.15 K, bond dissociation enthalpies in kcal/mol, ±0.6 kcal/mol)**

CC(=O)CCC(C)(N)O + ammonia, N → CC(N)(O)CN + acetone, CC(C)=O; broken C-C in CC(=O)CCC(C)(N)O 87.0, N-H in ammonia, N 107.2; formed C-N in CC(N)(O)CN 89.5, C-H in acetone, CC(C)=O 96.4; ΔH 194.2 - 185.9 = 8.3 kcal/mol

CCOC(=O)C(O)C(=O)O + chloromethane, CCl → ethane, CC + O=C(O)C(O)C(=O)OCCl; broken C-C in CCOC(=O)C(O)C(=O)O 92.0, C-Cl in chloromethane, CCl 83.6; formed C-C in ethane, CC 90.0, C-Cl in O=C(O)C(O)C(=O)OCCl 82.3; ΔH 175.6 - 172.3 = 3.3 kcal/mol

FC(F)(F)c1cnc(-c2ccccc2)cn1 + chlorine, ClCl → chlorobenzene, Clc1ccccc1 + FC(F)(F)c1cnc(Cl)cn1; broken C-C in FC(F)(F)c1cnc(-c2ccccc2)cn1 115.4, Cl-Cl in chlorine, ClCl 57.8; formed C-Cl in chlorobenzene, Clc1ccccc1 96.9, C-Cl in FC(F)(F)c1cnc(Cl)cn1 92.3; ΔH 173.2 - 189.2 = -16.0 kcal/mol

NC(=O)N1CCC(c2ccccc2)CC1 + ammonia, N → NN1CCC(c2ccccc2)CC1 + formamide, NC=O; broken N-C in NC(=O)N1CCC(c2ccccc2)CC1 89.7, N-H in ammonia, N 107.2; formed N-N in NN1CCC(c2ccccc2)CC1 64.4, C-H in formamide, NC=O 93.8; ΔH 196.9 - 158.2 = 38.7 kcal/mol

C=CCC(C)(C)C(C)C + hydrogen sulfide, S → CC(C)C(C)(C)CS + ethylene, C=C; broken C-C in C=CCC(C)(C)C(C)C 100.1, S-H in hydrogen sulfide, S 90.9; formed C-S in CC(C)C(C)(C)CS 75.0, C-H in ethylene, C=C 110.5; ΔH 191.0 - 185.5 = 5.5 kcal/mol

CC(C)(C)c1ccnc(Cc2ccccc2)c1 + hydrogen fluoride, F → CC(C)(C)c1ccnc(F)c1 + toluene, Cc1ccccc1; broken C-C in CC(C)(C)c1ccnc(Cc2ccccc2)c1 87.7, F-H in hydrogen fluoride, F 136.3; formed C-F in CC(C)(C)c1ccnc(F)c1 126.6, C-H in toluene, Cc1ccccc1 89.5; ΔH 224.0 - 216.1 = 7.9 kcal/mol